Conformers, computed (gas phase, atoms numbered as in the SMILES, hydrogens last, from a machine-learned potential, ±0.1 kcal/mol):

FC(F)C[C@H](Cl)CCl:

conformer	shape	ΔE (kcal/mol)
1	F1-C2-C4-C5 -177°; C2-C4-C5-Cl6 -65°; C4-C5-C7-Cl8 56°	0.00
2	F1-C2-C4-C5 52°; C2-C4-C5-Cl6 177°; C4-C5-C7-Cl8 53°	0.83

FC(F)C[C@H](Cl)c1ccccc1:

conformer	shape	ΔE (kcal/mol)
1	F1-C2-C4-C5 -179°; C2-C4-C5-Cl6 -63°; C4-C5-C7-C8 -119°	0.00
2	F1-C2-C4-C5 61°; C2-C4-C5-Cl6 -178°; C4-C5-C7-C8 62°	0.20
3	F1-C2-C4-C5 53°; C2-C4-C5-Cl6 -168°; C4-C5-C7-C8 -119°	2.12
4	F1-C2-C4-C5 76°; C2-C4-C5-Cl6 65°; C4-C5-C7-C8 -84°	2.69
5	F1-C2-C4-C5 -55°; C2-C4-C5-Cl6 -78°; C4-C5-C7-C8 -120°	3.12

FC(F)C[C@H]([SiH3])Cl:

conformer	shape	ΔE (kcal/mol)
1	F1-C2-C4-C5 62°; C2-C4-C5-Si6 -175°	0.00
2	F1-C2-C4-C5 -65°; C2-C4-C5-Si6 57°	0.85
3	F1-C2-C4-C5 69°; C2-C4-C5-Si6 -66°	2.23
4	F1-C2-C4-C5 57°; C2-C4-C5-Si6 -161°	2.77
5	F1-C2-C4-C5 -61°; C2-C4-C5-Si6 46°	3.36

FC[C@H](Cl)C(F)(F)F:

conformer	shape	ΔE (kcal/mol)
1	F1-C2-C3-Cl4 -66°; C2-C3-C5-F6 -180°	0.00
2	F1-C2-C3-Cl4 61°; C2-C3-C5-F6 -54°	0.88

FC[C@H](Cl)CC(F)(F)F:

conformer	shape	ΔE (kcal/mol)
1	F1-C2-C3-Cl4 -177°; C2-C3-C5-C6 -167°; C3-C5-C6-F7 54°	0.00
2	F1-C2-C3-Cl4 69°; C2-C3-C5-C6 -67°; C3-C5-C6-F7 -171°	0.40
3	F1-C2-C3-Cl4 -61°; C2-C3-C5-C6 -65°; C3-C5-C6-F7 -48°	1.14
4	F1-C2-C3-Cl4 71°; C2-C3-C5-C6 -162°; C3-C5-C6-F7 54°	1.20
5	F1-C2-C3-Cl4 -177°; C2-C3-C5-C6 54°; C3-C5-C6-F7 58°	1.70

FC[C@H](Cl)CC1CCC1:

conformer	shape	ΔE (kcal/mol)
1	F1-C2-C3-Cl4 -174°; C2-C3-C5-C6 -173°; C3-C5-C6-C7 171°	0.00
2	F1-C2-C3-Cl4 -175°; C2-C3-C5-C6 -172°; C3-C5-C6-C7 178°	0.71
3	F1-C2-C3-Cl4 -179°; C2-C3-C5-C6 56°; C3-C5-C6-C7 176°	0.84
4	F1-C2-C3-Cl4 -180°; C2-C3-C5-C6 54°; C3-C5-C6-C7 180°	1.34
5	F1-C2-C3-Cl4 -169°; C2-C3-C5-C6 -68°; C3-C5-C6-C7 -167°	1.36